Computed enthalpies of isomers (gas phase, 298.15 K, from a machine-learned potential, ±0.3 kcal/mol):

C9H16N2S:

isomer	ΔH relative to the lowest isomer listed (kcal/mol)
C1C[C@@H]2SCC[C@H]3NNC[C@@]23C1	0.0
C1C[C@@H]2SCC[C@@H]3NNC[C@@]32C1	1.9
C1C[C@@H]2SCC[C@@H]3NNC[C@]32C1	1.1
C1C[C@@H]2SCC[C@H]3NNC[C@]23C1	23.6

C9H12F3N5O2S:

isomer	ΔH relative to the lowest isomer listed (kcal/mol)
CN(c1nnon1)[C@@H]1[C@@H]2SCN[C@@H]2C[C@H]1OC(F)(F)F	0.0
CN(c1nnon1)[C@@H]1[C@@H]2SCN[C@H]2C[C@H]1OC(F)(F)F	11.8
CN(c1nnon1)[C@@H]1[C@H]2SCN[C@@H]2C[C@H]1OC(F)(F)F	8.1
CN(c1nnon1)[C@@H]1[C@H]2SCN[C@@H]2C[C@@H]1OC(F)(F)F	8.8